Proton affinities (computed, gas phase, 298.15 K, ±0.019 eV)

C=C=COC(F)(F)F

ion formed          atom  proton affinity (eV)
C=C=C[OH+]C(F)(F)F  O     7.078

C=C=CS(C)=O

ion formed       atom  proton affinity (eV)
C=C=CS(C)=[OH+]  O     9.297